Bond strengths (computed, gas phase, 298.15 K, ±0.02 eV)

C1CC2CCSC2N1

{"bond": "C-H", "radicals_formed": "[CH]1CC2CCNC2S1 + [H] (hydrogen atom)", "bond_dissociation_enthalpy_ev": 4.003}
{"bond": "C-H", "radicals_formed": "C1CC2CCS[C]2N1 + [H] (hydrogen atom)", "bond_dissociation_enthalpy_ev": 4.010}
{"bond": "C-H", "radicals_formed": "[CH]1CC2CCSC2N1 + [H] (hydrogen atom)", "bond_dissociation_enthalpy_ev": 4.033}
{"bond": "N-H", "radicals_formed": "C1CC2CCSC2[N]1 + [H] (hydrogen atom)", "bond_dissociation_enthalpy_ev": 4.123}
{"bond": "C-H", "radicals_formed": "[CH]1CNC2SCCC12 + [H] (hydrogen atom)", "bond_dissociation_enthalpy_ev": 4.245}
{"bond": "C-H", "radicals_formed": "C1C[C]2CCSC2N1 + [H] (hydrogen atom)", "bond_dissociation_enthalpy_ev": 4.291}
{"bond": "C-H", "radicals_formed": "[CH]1CSC2NCCC12 + [H] (hydrogen atom)", "bond_dissociation_enthalpy_ev": 4.309}

C1CC2CCSC2S1

{"bond": "C-H", "radicals_formed": "C1CC2CCS[C]2S1 + [H] (hydrogen atom)", "bond_dissociation_enthalpy_ev": 3.827}
{"bond": "C-H", "radicals_formed": "[CH]1CC2CCSC2S1 + [H] (hydrogen atom)", "bond_dissociation_enthalpy_ev": 3.943}
{"bond": "C-H", "radicals_formed": "C1C[C]2CCSC2S1 + [H] (hydrogen atom)", "bond_dissociation_enthalpy_ev": 4.241}
{"bond": "C-H", "radicals_formed": "[CH]1CSC2SCCC12 + [H] (hydrogen atom)", "bond_dissociation_enthalpy_ev": 4.267}

C1CC2CCSCC2N1

{"bond": "C-H", "radicals_formed": "C1CC2CCSC[C]2N1 + [H] (hydrogen atom)", "bond_dissociation_enthalpy_ev": 3.839}
{"bond": "C-H", "radicals_formed": "[CH]1CC2CCSCC2N1 + [H] (hydrogen atom)", "bond_dissociation_enthalpy_ev": 3.940}
{"bond": "N-H", "radicals_formed": "C1CC2CCSCC2[N]1 + [H] (hydrogen atom)", "bond_dissociation_enthalpy_ev": 4.008}
{"bond": "C-H", "radicals_formed": "[CH]1CC2CCNC2CS1 + [H] (hydrogen atom)", "bond_dissociation_enthalpy_ev": 4.038}
{"bond": "C-H", "radicals_formed": "[CH]1SCCC2CCNC12 + [H] (hydrogen atom)", "bond_dissociation_enthalpy_ev": 4.058}
{"bond": "C-H", "radicals_formed": "C1C[C]2CCSCC2N1 + [H] (hydrogen atom)", "bond_dissociation_enthalpy_ev": 4.131}
{"bond": "C-H", "radicals_formed": "[CH]1CSCC2NCCC12 + [H] (hydrogen atom)", "bond_dissociation_enthalpy_ev": 4.226}
{"bond": "C-H", "radicals_formed": "[CH]1CNC2CSCCC12 + [H] (hydrogen atom)", "bond_dissociation_enthalpy_ev": 4.276}

C1CC2CCSCC2O1

{"bond": "C-H", "radicals_formed": "C1CC2CCSC[C]2O1 + [H] (hydrogen atom)", "bond_dissociation_enthalpy_ev": 3.962}
{"bond": "C-H", "radicals_formed": "[CH]1CC2CCOC2CS1 + [H] (hydrogen atom)", "bond_dissociation_enthalpy_ev": 4.017}
{"bond": "C-H", "radicals_formed": "[CH]1CC2CCSCC2O1 + [H] (hydrogen atom)", "bond_dissociation_enthalpy_ev": 4.078}
{"bond": "C-H", "radicals_formed": "[CH]1SCCC2CCOC12 + [H] (hydrogen atom)", "bond_dissociation_enthalpy_ev": 4.100}
{"bond": "C-H", "radicals_formed": "C1C[C]2CCSCC2O1 + [H] (hydrogen atom)", "bond_dissociation_enthalpy_ev": 4.152}
{"bond": "C-H", "radicals_formed": "[CH]1CSCC2OCCC12 + [H] (hydrogen atom)", "bond_dissociation_enthalpy_ev": 4.285}
{"bond": "C-H", "radicals_formed": "[CH]1COC2CSCCC12 + [H] (hydrogen atom)", "bond_dissociation_enthalpy_ev": 4.291}

C1CC2CNC2C1

{"bond": "C-H", "radicals_formed": "[CH]1NC2CCCC12 + [H] (hydrogen atom)", "bond_dissociation_enthalpy_ev": 4.049}
{"bond": "N-H", "radicals_formed": "C1CC2C[N]C2C1 + [H] (hydrogen atom)", "bond_dissociation_enthalpy_ev": 4.070}
{"bond": "C-H", "radicals_formed": "[CH]1CCC2NCC12 + [H] (hydrogen atom)", "bond_dissociation_enthalpy_ev": 4.235}
{"bond": "C-H", "radicals_formed": "[CH]1CCC2CNC12 + [H] (hydrogen atom)", "bond_dissociation_enthalpy_ev": 4.269}
{"bond": "C-H", "radicals_formed": "C1C[C]2NCC2C1 + [H] (hydrogen atom)", "bond_dissociation_enthalpy_ev": 4.273}
{"bond": "C-H", "radicals_formed": "[CH]1CC2CNC2C1 + [H] (hydrogen atom)", "bond_dissociation_enthalpy_ev": 4.311}
{"bond": "C-H", "radicals_formed": "C1C[C]2CNC2C1 + [H] (hydrogen atom)", "bond_dissociation_enthalpy_ev": 4.473}

C1CC2CNC2CCN1

{"bond": "C-H", "radicals_formed": "[CH]1CC2CNC2CCN1 + [H] (hydrogen atom)", "bond_dissociation_enthalpy_ev": 3.949}
{"bond": "C-H", "radicals_formed": "C1C[C]2NCC2CCN1 + [H] (hydrogen atom)", "bond_dissociation_enthalpy_ev": 3.966}
{"bond": "C-H", "radicals_formed": "[CH]1CC2NCC2CCN1 + [H] (hydrogen atom)", "bond_dissociation_enthalpy_ev": 3.978}
{"bond": "C-H", "radicals_formed": "[CH]1NC2CCNCCC12 + [H] (hydrogen atom)", "bond_dissociation_enthalpy_ev": 4.054}
{"bond": "N-H", "radicals_formed": "C1CC2C[N]C2CCN1 + [H] (hydrogen atom)", "bond_dissociation_enthalpy_ev": 4.064}
{"bond": "N-H", "radicals_formed": "C1CC2CNC2CC[N]1 + [H] (hydrogen atom)", "bond_dissociation_enthalpy_ev": 4.093}
{"bond": "C-H", "radicals_formed": "C1C[C]2CNC2CCN1 + [H] (hydrogen atom)", "bond_dissociation_enthalpy_ev": 4.197}
{"bond": "C-H", "radicals_formed": "[CH]1CNCCC2CNC12 + [H] (hydrogen atom)", "bond_dissociation_enthalpy_ev": 4.231}
{"bond": "C-H", "radicals_formed": "[CH]1CNCCC2NCC12 + [H] (hydrogen atom)", "bond_dissociation_enthalpy_ev": 4.249}

C1CC2CNC2N1

{"bond": "C-H", "radicals_formed": "[CH]1CC2CNC2N1 + [H] (hydrogen atom)", "bond_dissociation_enthalpy_ev": 4.009}
{"bond": "C-H", "radicals_formed": "[CH]1NC2NCCC12 + [H] (hydrogen atom)", "bond_dissociation_enthalpy_ev": 4.053}
{"bond": "N-H", "radicals_formed": "C1CC2C[N]C2N1 + [H] (hydrogen atom)", "bond_dissociation_enthalpy_ev": 4.131}
{"bond": "N-H", "radicals_formed": "C1CC2CNC2[N]1 + [H] (hydrogen atom)", "bond_dissociation_enthalpy_ev": 4.151}
{"bond": "C-H", "radicals_formed": "[CH]1CNC2NCC12 + [H] (hydrogen atom)", "bond_dissociation_enthalpy_ev": 4.263}
{"bond": "C-H", "radicals_formed": "C1CC2CN[C]2N1 + [H] (hydrogen atom)", "bond_dissociation_enthalpy_ev": 4.283}
{"bond": "C-H", "radicals_formed": "C1C[C]2CNC2N1 + [H] (hydrogen atom)", "bond_dissociation_enthalpy_ev": 4.488}

C1CC2CNCC2CS1

{"bond": "C-H", "radicals_formed": "[CH]1NCC2CCSCC12 + [H] (hydrogen atom)", "bond_dissociation_enthalpy_ev": 3.935}
{"bond": "C-H", "radicals_formed": "[CH]1NCC2CSCCC12 + [H] (hydrogen atom)", "bond_dissociation_enthalpy_ev": 3.949}
{"bond": "N-H", "radicals_formed": "C1CC2C[N]CC2CS1 + [H] (hydrogen atom)", "bond_dissociation_enthalpy_ev": 3.971}
{"bond": "C-H", "radicals_formed": "[CH]1CC2CNCC2CS1 + [H] (hydrogen atom)", "bond_dissociation_enthalpy_ev": 4.011}
{"bond": "C-H", "radicals_formed": "[CH]1SCCC2CNCC12 + [H] (hydrogen atom)", "bond_dissociation_enthalpy_ev": 4.043}
{"bond": "C-H", "radicals_formed": "C1CC2CNC[C]2CS1 + [H] (hydrogen atom)", "bond_dissociation_enthalpy_ev": 4.094}
{"bond": "C-H", "radicals_formed": "C1C[C]2CNCC2CS1 + [H] (hydrogen atom)", "bond_dissociation_enthalpy_ev": 4.129}
{"bond": "C-H", "radicals_formed": "[CH]1CSCC2CNCC12 + [H] (hydrogen atom)", "bond_dissociation_enthalpy_ev": 4.267}